# Heats of reaction (calculated, gas phase, 298.15 K, ±2 kJ/mol)

reaction	heat of reaction (kJ/mol)	Gibbs energy of reaction (kJ/mol)
CCSC + CN (methylamine) -> CSCCN + C (methane)	-23.0	-14.2
CSCC(N)Cl + Cl (hydrogen chloride) -> CSCCN + ClCl (chlorine)	149.2	145.8
C1=COCCN1 + Br (hydrogen bromide) -> BrC1CNCCO1	-63.9	-17.3
ClC1(Br)CNCCO1 + Cl (hydrogen chloride) -> BrC1CNCCO1 + ClCl (chlorine)	117.4	114.1
CC(C)C=CCCO -> C=CC=CC(C)C + O (water)	23.1	-23.6
C=CCC(Br)C(C)C -> C=CC=CC(C)C + Br (hydrogen bromide)	55.1	8.9